**Computed geometry and vibrations (isolated molecules, Å, at the energy minimum)**

**O=C[C@@H]1CC[C@H](C(F)(F)F)[C@@H](F)C1, C8H10F4O**

23
C8H10F4O
O 2.0039 -0.2975 -2.8965
C 1.3952 -1.1066 -2.2403
C 0.9200 -0.8819 -0.8307
C -0.5998 -1.0662 -0.7654
C -1.1009 -0.8770 0.6637
C -0.6692 0.4524 1.2907
C -1.5058 1.6244 0.8265
F -1.4230 1.8584 -0.4910
F -1.1407 2.7560 1.4436
F -2.7995 1.4260 1.1037
C 0.8273 0.7028 1.1078
F 1.4698 -0.2121 1.9492
C 1.3331 0.4816 -0.3001
H 1.1322 -2.0918 -2.6695
H 1.3780 -1.6686 -0.2193
H -0.8718 -2.0645 -1.1116
H -1.0783 -0.3512 -1.4363
H -2.1854 -0.9678 0.7075
H -0.6881 -1.6707 1.2874
H -0.8493 0.4119 2.3663
H 1.0960 1.6950 1.4669
H 2.4172 0.5838 -0.3025
H 0.9393 1.2635 -0.9500

Frequencies (harmonic, cm-1): 49, 52, 98, 148, 169, 195, 211, 274, 296, 320, 344, 402, 425, 442, 528, 556, 585, 662, 696, 746, 786, 829, 868, 900, 926, 947, 976, 1007, 1066, 1071, 1094, 1132, 1151, 1172, 1181, 1223, 1232, 1294, 1299, 1308, 1330, 1356, 1359, 1382, 1394, 1408, 1414, 1429, 1436, 1479, 1497, 1508, 1779, 2914, 3015, 3048, 3058, 3072, 3076, 3095, 3097, 3111, 3120
Zero-point energy: 111.6 kcal/mol
Entropy at 298.15 K (vibrations below 60 cm^-1 counted as 60): 449.4 J/(mol K)
Rotational constants (GHz): 1.233, 0.544, 0.496

**COC(=O)c1ccccc1CN[C@@H]1Cc2nonc2CN1, C14H16N4O3**

37
C14H16N4O3
C -0.1434 4.7988 1.2389
O 0.5758 3.7326 1.8695
C 0.3368 2.5202 1.3519
O -0.4073 2.3508 0.4116
C 1.0659 1.4446 2.0742
C 1.4306 1.6571 3.4069
C 2.0650 0.6611 4.1328
C 2.3546 -0.5531 3.5209
C 2.0103 -0.7576 2.1917
C 1.3611 0.2246 1.4450
C 1.0342 -0.0747 0.0052
N -0.3477 -0.5306 -0.1352
C -0.6378 -1.0260 -1.4592
C -2.1622 -1.0612 -1.6460
C -2.4681 -1.8757 -2.8541
N -3.5860 -1.9368 -3.5169
O -3.3613 -2.8371 -4.5305
N -2.0777 -3.3304 -4.4820
C -1.5254 -2.7477 -3.4603
C -0.1252 -2.8885 -2.9481
N -0.0063 -2.3344 -1.6037
H 0.1498 5.6974 1.7687
H 0.1260 4.8652 0.1884
H -1.2142 4.6327 1.3227
H 1.2048 2.6070 3.8670
H 2.3342 0.8323 5.1649
H 2.8527 -1.3362 4.0748
H 2.2470 -1.6979 1.7120
H 1.6770 -0.8848 -0.3339
H 1.2339 0.8019 -0.6214
H -0.9483 0.2612 0.0627
H -0.2047 -0.3948 -2.2535
H -2.6025 -1.5228 -0.7593
H -2.5692 -0.0546 -1.7393
H 0.1842 -3.9308 -2.9387
H 0.5564 -2.3524 -3.6107
H -0.4133 -2.9595 -0.9169

Frequencies (harmonic, cm-1): 17, 29, 40, 61, 78, 99, 120, 146, 167, 173, 198, 206, 241, 277, 310, 317, 346, 352, 391, 405, 437, 447, 497, 518, 541, 563, 620, 632, 675, 681, 719, 728, 753, 776, 813, 818, 827, 848, 860, 872, 884, 903, 908, 963, 980, 999, 1008, 1009, 1034, 1044, 1069, 1107, 1108, 1127, 1156, 1167, 1175, 1180, 1186, 1204, 1223, 1236, 1241, 1249, 1283, 1300, 1309, 1328, 1342, 1351, 1367, 1389, 1407, 1442, 1474, 1478, 1483, 1484, 1492, 1497, 1508, 1517, 1519, 1530, 1534, 1625, 1630, 1651, 1760, 2926, 3000, 3046, 3051, 3066, 3103, 3106, 3121, 3149, 3180, 3182, 3193, 3206, 3220, 3508, 3520
Zero-point energy: 187.3 kcal/mol
Entropy at 298.15 K (vibrations below 60 cm^-1 counted as 60): 576.5 J/(mol K)
Rotational constants (GHz): 0.630, 0.137, 0.117

**CC(=O)[C@@H]1CN(C(C)=O)C[C@]1(P(C)C)C(C)(F)F, C12H20F2NO2P**

38
C12H20F2NO2P
C 2.4713 -0.8249 -1.9667
C 1.0040 -1.0444 -2.2421
O 0.6383 -1.8530 -3.0665
C -0.0361 -0.1739 -1.5308
C 0.4705 1.2626 -1.3617
N 0.8802 1.3486 0.0291
C 1.5180 2.4616 0.4769
C 1.9024 2.4670 1.9352
O 1.7533 3.3963 -0.2735
C 0.5119 0.1940 0.8308
C -0.4272 -0.6139 -0.0788
P -2.2697 -0.1958 0.1295
C -2.6021 -0.6125 1.8874
C -2.2456 1.6305 0.3336
C -0.2350 -2.1129 0.1785
C -1.1153 -3.0706 -0.5706
F 1.0760 -2.4391 -0.0789
F -0.3718 -2.3307 1.5267
H 2.8727 -0.1516 -2.7251
H 2.6526 -0.3842 -0.9895
H 2.9839 -1.7783 -2.0514
H -0.9169 -0.2116 -2.1724
H 1.3122 1.4930 -2.0134
H -0.3024 1.9966 -1.5837
H 1.0111 2.5078 2.5625
H 2.4558 1.5682 2.2051
H 2.5102 3.3450 2.1232
H 1.3877 -0.3988 1.1047
H 0.0183 0.4950 1.7558
H -2.6871 -1.6863 2.0274
H -1.8488 -0.2260 2.5745
H -3.5624 -0.1577 2.1332
H -1.5054 1.9828 1.0523
H -2.1013 2.1401 -0.6148
H -3.2366 1.8998 0.7003
H -2.1575 -2.9156 -0.3026
H -0.9933 -2.9259 -1.6413
H -0.8160 -4.0811 -0.3028

Frequencies (harmonic, cm-1): 20, 42, 67, 92, 106, 112, 139, 144, 149, 164, 176, 180, 208, 222, 228, 230, 254, 258, 274, 292, 298, 330, 333, 356, 364, 392, 458, 468, 525, 529, 579, 596, 615, 635, 661, 693, 721, 749, 791, 835, 839, 854, 879, 912, 922, 951, 967, 970, 977, 1021, 1028, 1042, 1057, 1072, 1091, 1094, 1135, 1180, 1209, 1232, 1241, 1265, 1267, 1294, 1306, 1323, 1337, 1340, 1371, 1380, 1392, 1397, 1436, 1454, 1461, 1468, 1474, 1475, 1481, 1482, 1487, 1487, 1494, 1500, 1533, 1543, 1726, 1762, 3034, 3035, 3037, 3045, 3052, 3063, 3070, 3075, 3077, 3104, 3113, 3114, 3116, 3130, 3151, 3151, 3154, 3160, 3166, 3173
Zero-point energy: 195.7 kcal/mol
Entropy at 298.15 K (vibrations below 60 cm^-1 counted as 60): 604.9 J/(mol K)
Rotational constants (GHz): 0.467, 0.370, 0.281

**C[C@@H]1[C@@H](S(C)(=O)=O)CCC[C@@]1(N)Br, C8H16BrNO2S**

29
C8H16BrNO2S
C -0.2559 -0.4151 -2.3398
C 0.0756 -0.6870 -0.8743
C -0.4740 0.4050 0.0746
S -2.2597 0.5032 -0.1321
C -2.8338 1.5028 1.2118
O -2.7937 -0.8186 0.0454
O -2.5494 1.2369 -1.3313
C -0.1236 0.1309 1.5372
C 1.3828 0.0084 1.7187
C 1.9357 -1.0866 0.8182
C 1.5884 -0.8097 -0.6342
N 2.2767 0.3269 -1.1121
Br 2.1931 -2.5044 -1.6167
H -0.0415 0.6195 -2.6098
H -1.3114 -0.5779 -2.5347
H 0.3163 -1.0821 -2.9812
H -0.3716 -1.6359 -0.5736
H -0.0956 1.3821 -0.2346
H -2.2937 2.4461 1.2202
H -3.8818 1.6786 0.9789
H -2.7385 0.9719 2.1527
H -0.4981 0.9327 2.1722
H -0.6137 -0.7955 1.8490
H 1.6106 -0.2240 2.7593
H 1.8597 0.9603 1.4819
H 3.0184 -1.1738 0.9159
H 1.5079 -2.0495 1.0976
H 2.0966 0.5035 -2.0897
H 3.2740 0.2514 -0.9698

Frequencies (harmonic, cm-1): 45, 57, 120, 130, 193, 203, 219, 241, 256, 273, 284, 285, 301, 313, 350, 379, 407, 420, 456, 479, 512, 541, 570, 671, 754, 775, 805, 828, 858, 888, 906, 954, 969, 980, 1002, 1028, 1054, 1095, 1099, 1121, 1129, 1166, 1183, 1213, 1229, 1277, 1292, 1322, 1348, 1360, 1366, 1367, 1371, 1386, 1394, 1402, 1427, 1461, 1468, 1488, 1494, 1505, 1506, 1516, 1669, 3036, 3048, 3051, 3056, 3062, 3064, 3078, 3095, 3102, 3111, 3126, 3155, 3163, 3185, 3528, 3617
Zero-point energy: 153.9 kcal/mol
Entropy at 298.15 K (vibrations below 60 cm^-1 counted as 60): 491.8 J/(mol K)
Rotational constants (GHz): 1.036, 0.307, 0.273

**C[C@@H]1[C@H](S(C)(=O)=O)CCC[C@]1(N)Br, C8H16BrNO2S**

29
C8H16BrNO2S
C -0.8485 0.0397 2.2147
C -0.3353 0.5960 0.8913
C -0.7698 -0.1969 -0.3588
S -0.5104 -1.9925 -0.4181
C -1.9084 -2.4933 -1.3901
O 0.6571 -2.3094 -1.1883
O -0.6914 -2.5557 0.8878
C -0.2568 0.4533 -1.6478
C 1.2402 0.7346 -1.6017
C 1.5841 1.6077 -0.4074
C 1.1398 1.0111 0.9197
N 1.3490 1.9591 1.9599
Br 2.2849 -0.6272 1.2350
H -1.8833 -0.2836 2.1109
H -0.8242 0.8146 2.9797
H -0.2679 -0.8171 2.5425
H -0.8362 1.5617 0.7404
H -1.8629 -0.1553 -0.3485
H -2.8247 -2.2818 -0.8468
H -1.8909 -1.9959 -2.3559
H -1.7856 -3.5659 -1.5220
H -0.4941 -0.1695 -2.5105
H -0.8000 1.3943 -1.7738
H 1.7877 -0.2048 -1.5519
H 1.5387 1.2429 -2.5188
H 2.6551 1.8081 -0.3651
H 1.0706 2.5710 -0.4905
H 2.3016 2.2982 1.9431
H 1.1815 1.5562 2.8711

Frequencies (harmonic, cm-1): 63, 84, 105, 149, 190, 210, 224, 240, 246, 264, 282, 291, 328, 353, 358, 378, 398, 438, 462, 489, 505, 537, 570, 632, 689, 772, 795, 850, 871, 877, 881, 967, 968, 975, 1010, 1027, 1054, 1106, 1114, 1135, 1141, 1173, 1194, 1205, 1265, 1287, 1294, 1323, 1337, 1348, 1362, 1374, 1380, 1391, 1396, 1406, 1424, 1463, 1465, 1481, 1490, 1500, 1505, 1514, 1671, 2986, 3021, 3025, 3040, 3052, 3061, 3063, 3086, 3090, 3118, 3123, 3159, 3166, 3174, 3519, 3604
Zero-point energy: 153.8 kcal/mol
Entropy at 298.15 K (vibrations below 60 cm^-1 counted as 60): 484.9 J/(mol K)
Rotational constants (GHz): 0.819, 0.465, 0.432

**CP(C)[C@@H](CC=O)Cc1ccc(C#N)cc1, C13H16NOP**

32
C13H16NOP
C -3.0653 1.8243 0.0104
P -1.2471 2.0908 -0.0800
C -0.8351 1.5001 1.6102
C -0.7697 0.6098 -1.0954
C -1.3152 0.7621 -2.5102
C -1.2946 -0.5190 -3.3011
O -0.9887 -1.5963 -2.8486
C 0.7609 0.4228 -1.1477
C 1.3348 -0.3938 -0.0218
C 0.9018 -1.7082 0.1747
C 1.4225 -2.4803 1.2007
C 2.3948 -1.9435 2.0485
C 2.9315 -2.7365 3.1159
N 3.3628 -3.3773 3.9792
C 2.8468 -0.6390 1.8540
C 2.3171 0.1225 0.8212
H -3.3124 0.7918 0.2644
H -3.4676 2.4794 0.7828
H -3.5504 2.0907 -0.9267
H 0.2376 1.5318 1.7835
H -1.3109 2.1720 2.3247
H -1.1911 0.4838 1.7875
H -1.2239 -0.2797 -0.6503
H -2.3558 1.1021 -2.5215
H -0.7586 1.5186 -3.0728
H -1.6032 -0.4278 -4.3574
H 1.2470 1.4012 -1.1786
H 1.0132 -0.0836 -2.0819
H 0.1598 -2.1264 -0.4932
H 1.0877 -3.4966 1.3487
H 3.6032 -0.2311 2.5086
H 2.6683 1.1352 0.6723

Frequencies (harmonic, cm-1): 11, 37, 50, 69, 73, 114, 134, 154, 176, 187, 199, 216, 242, 259, 267, 284, 337, 349, 375, 410, 451, 494, 548, 560, 636, 655, 685, 694, 724, 728, 751, 783, 827, 837, 855, 867, 872, 886, 924, 958, 966, 977, 984, 1002, 1042, 1088, 1103, 1128, 1166, 1199, 1213, 1220, 1237, 1270, 1316, 1321, 1326, 1334, 1342, 1367, 1386, 1416, 1445, 1450, 1464, 1469, 1475, 1485, 1488, 1548, 1611, 1660, 1775, 2279, 2934, 3023, 3025, 3028, 3028, 3041, 3061, 3073, 3112, 3113, 3128, 3144, 3179, 3183, 3208, 3208
Zero-point energy: 162.6 kcal/mol
Entropy at 298.15 K (vibrations below 60 cm^-1 counted as 60): 556.3 J/(mol K)
Rotational constants (GHz): 0.780, 0.260, 0.220